Bonds broken and formed, calculated (isolated molecules, 298.15 K, bond dissociation enthalpies in kJ/mol, machine-learned potential, ±2 kJ/mol)

C=CSC(C=C)P(C)C + C (methane) -> C=CC(SC=CC)P(C)C + [H][H] (hydrogen); broken C-H in C=CSC(C=C)P(C)C 466, C-H in C (methane) 438; formed C-C in C=CC(SC=CC)P(C)C 428, H-H in [H][H] (hydrogen) 435; ΔH 904 - 863 = 41 kJ/mol